A relaxed molecule: calculated positions (Å); atoms in the order of the SMILES, hydrogens last

20
C8H6F3NO2
O -1.619 -4.043 1.891
N -1.092 -3.021 1.747
O -0.336 -3.017 0.484
C 0.254 -1.785 0.274
C 1.593 -1.772 -0.093
C 2.205 -0.554 -0.353
C 1.490 0.633 -0.229
C 0.149 0.611 0.143
C -0.635 1.890 0.249
C -1.321 2.262 -1.042
F -0.448 2.436 -2.040
F -2.001 3.408 -0.905
F -2.193 1.328 -1.435
C -0.476 -0.611 0.387
H 2.131 -2.706 -0.169
H 3.244 -0.527 -0.645
H 1.973 1.579 -0.431
H 0.014 2.724 0.511
H -1.413 1.815 1.006
H -1.523 -0.651 0.649

Bonds of each atom but hydrogen, with their lengths:
O1: N2 1.159
N2: O1 1.159, O3 1.472
O3: N2 1.472, C4 1.382
C4: O3 1.382, C5 1.388, C14 1.387
C5: C4 1.388, C6 1.388, H15 1.081
C6: C5 1.388, C7 1.391, H16 1.080
C7: C6 1.391, C8 1.392, H17 1.081
C8: C7 1.392, C9 1.504, C14 1.394
C9: C8 1.504, C10 1.509, H18 1.089, H19 1.088
C10: C9 1.509, F11 1.337, F12 1.340, F13 1.337
F11: C10 1.337
F12: C10 1.340
F13: C10 1.337
C14: C4 1.387, C8 1.394, H20 1.080

Double bond: O1=N2
Aromatic bonds: C4:C5, C4:C14, C5:C6, C6:C7, C7:C8, C8:C14

SMILES: O=NOc1cccc(CC(F)(F)F)c1